Conformers of CC#C[C@H]1CCC=C1c1ccco1 (calculated, gas phase, atoms numbered as in the SMILES, hydrogens last, ±0.1 kcal/mol)

conformer: shape, energy above the lowest (kcal/mol)
1: C7-C8-C9-C10 176°, 0.00
2: C7-C8-C9-C10 176°, 0.00
3: C7-C8-C9-C10 9°, 1.67
4: C7-C8-C9-C10 28°, 2.22